Electron affinities of radicals (calculated, isolated molecules, 298.15 K, from a machine-learned potential, ±0.017 eV)

radical	anion	electron affinity (eV)
[NH]C(Cc1ccccc1)c1ccc([N+](=O)[O-])cc1	[NH-]C(Cc1ccccc1)c1ccc([N+](=O)[O-])cc1	1.801
NC(Cl)C[O]	NC(Cl)C[O-]	2.437
[NH]C(N)CCl	[NH-]C(N)CCl	1.487
NC(O)CB([O])O	NC(O)CB([O-])O	3.320
[NH]C(O)CO	[NH-]C(O)CO	1.850
NC([O])CO	NC([O-])CO	2.603
NC(O)C[O]	NC(O)C[O-]	2.480